# Reaction energies, computed (gas phase, 298.15 K, ±0.8 kcal/mol)

reaction,heat of reaction (kcal/mol)
CC(=O)OCCCCCOC(C)=O + O → CC(=O)O + CC(=O)OCCCCCO,4.0
CC(=O)OCCCCC[N+](=O)[O-] + ClCl → O=C(CCl)OCCCCC[N+](=O)[O-] + Cl,-22.9